## Geometry and vibrations (calculated, isolated molecules, Å, at the energy minimum)

### COc1cnc([C@H](C)[C@@]2(C(F)F)CO[C@@H](Cl)C2)nc1, C12H15ClF2N2O2

34
COc1cnc([C@H](C)[C@@]2(C(F)F)CO[C@@H](Cl)C2)nc1
C -3.552 -3.059 1.858
O -2.177 -3.320 1.622
C -1.392 -2.244 1.402
C -1.793 -0.916 1.431
N -0.933 0.077 1.182
C 0.324 -0.251 0.902
C 1.291 0.865 0.587
C 0.982 2.099 1.433
C 1.324 1.177 -0.934
C 2.213 2.387 -1.170
F 3.449 2.181 -0.636
F 2.397 2.593 -2.501
C 1.855 -0.004 -1.770
O 1.090 -0.001 -2.978
C -0.181 0.402 -2.662
Cl -1.182 -1.018 -2.069
C -0.060 1.454 -1.563
N 0.810 -1.502 0.881
C -0.046 -2.482 1.126
H -4.021 -4.028 1.985
H -4.000 -2.541 1.009
H -3.688 -2.466 2.763
H -2.812 -0.627 1.647
H 2.281 0.491 0.850
H 0.845 1.809 2.473
H 0.062 2.582 1.108
H 1.799 2.818 1.394
H 1.814 3.308 -0.748
H 1.714 -0.946 -1.243
H 2.899 0.107 -2.049
H -0.690 0.722 -3.562
H -0.081 2.438 -2.033
H -0.868 1.395 -0.839
H 0.326 -3.499 1.107

Frequencies (harmonic, cm-1): 42, 46, 69, 88, 98, 108, 121, 154, 168, 174, 214, 233, 260, 275, 296, 307, 316, 357, 376, 400, 428, 443, 458, 493, 529, 548, 586, 616, 630, 654, 662, 764, 793, 827, 833, 856, 901, 923, 964, 966, 988, 995, 1015, 1046, 1059, 1080, 1092, 1107, 1114, 1139, 1165, 1180, 1184, 1201, 1204, 1221, 1248, 1258, 1287, 1295, 1313, 1328, 1341, 1346, 1352, 1371, 1400, 1405, 1418, 1430, 1432, 1470, 1493, 1494, 1505, 1508, 1516, 1516, 1529, 1602, 1637, 3025, 3050, 3067, 3075, 3080, 3096, 3106, 3129, 3132, 3143, 3148, 3161, 3167, 3180, 3195
Zero-point energy: 705.9 kJ/mol
Entropy at 298.15 K (vibrations below 60 cm^-1 counted as 60): 561.9 J/(mol K)
Rotational constants (GHz): 0.673, 0.233, 0.199

### CN(/C=C\C(C)(C)C)CC(N)=O, C9H18N2O

30
CN(/C=C\C(C)(C)C)CC(N)=O
C -1.059 0.343 -2.345
N -0.680 0.652 -0.966
C 0.687 1.069 -0.932
C 1.642 0.506 -0.190
C 1.523 -0.667 0.761
C 0.593 -0.317 1.925
C 2.913 -0.977 1.319
C 0.999 -1.907 0.032
C -1.544 1.699 -0.429
C -2.933 1.203 -0.057
N -3.003 -0.118 0.228
O -3.879 1.963 0.017
H -0.458 -0.489 -2.707
H -2.110 0.060 -2.380
H -0.908 1.203 -3.010
H 0.942 1.914 -1.576
H 2.626 0.955 -0.278
H -0.418 -0.116 1.574
H 0.951 0.566 2.455
H 0.552 -1.145 2.634
H 2.866 -1.816 2.013
H 3.319 -0.117 1.853
H 3.604 -1.237 0.517
H 0.942 -2.750 0.723
H 0.009 -1.724 -0.380
H 1.664 -2.182 -0.787
H -1.674 2.543 -1.117
H -1.095 2.085 0.487
H -3.883 -0.510 0.506
H -2.186 -0.690 0.113

Frequencies (harmonic, cm-1): 27, 56, 71, 78, 141, 166, 203, 232, 246, 255, 282, 288, 297, 327, 355, 374, 381, 397, 426, 484, 529, 572, 596, 686, 696, 773, 789, 887, 896, 944, 950, 953, 958, 979, 1007, 1052, 1053, 1062, 1095, 1151, 1165, 1226, 1250, 1253, 1273, 1292, 1316, 1357, 1390, 1393, 1396, 1416, 1434, 1459, 1481, 1483, 1495, 1498, 1504, 1504, 1510, 1512, 1529, 1593, 1710, 1771, 2974, 3003, 3025, 3028, 3032, 3061, 3086, 3088, 3099, 3101, 3104, 3109, 3125, 3129, 3132, 3147, 3593, 3740
Zero-point energy: 696.8 kJ/mol
Entropy at 298.15 K (vibrations below 60 cm^-1 counted as 60): 493.6 J/(mol K)
Rotational constants (GHz): 1.622, 0.511, 0.470

### COc1cccc(OCC(F)(F)F)c1, C9H9F3O2

23
COc1cccc(OCC(F)(F)F)c1
C 0.541 1.106 3.569
O 1.025 1.924 2.521
C 0.813 1.489 1.255
C 1.310 2.313 0.237
C 1.135 1.941 -1.078
C 0.472 0.758 -1.422
C -0.013 -0.042 -0.400
O -0.678 -1.220 -0.597
C -0.872 -1.616 -1.925
C -1.621 -2.926 -1.893
F -0.941 -3.878 -1.259
F -2.807 -2.808 -1.300
F -1.831 -3.340 -3.149
C 0.151 0.312 0.942
H 1.007 0.120 3.545
H -0.543 0.997 3.514
H 0.809 1.612 4.490
H 1.823 3.224 0.508
H 1.518 2.575 -1.866
H 0.352 0.493 -2.460
H -1.476 -0.897 -2.482
H 0.074 -1.782 -2.445
H -0.248 -0.351 1.693

Frequencies (harmonic, cm-1): 31, 42, 83, 100, 131, 198, 214, 220, 242, 287, 330, 373, 443, 464, 484, 546, 548, 580, 581, 625, 685, 697, 765, 772, 852, 866, 880, 958, 980, 1006, 1010, 1081, 1109, 1127, 1181, 1183, 1204, 1205, 1206, 1246, 1300, 1309, 1327, 1338, 1376, 1459, 1474, 1500, 1507, 1511, 1519, 1533, 1644, 1662, 3025, 3038, 3094, 3095, 3162, 3195, 3216, 3226, 3232
Zero-point energy: 450.3 kJ/mol
Entropy at 298.15 K (vibrations below 60 cm^-1 counted as 60): 470.3 J/(mol K)
Rotational constants (GHz): 1.508, 0.296, 0.259

### O=C(CF)CC(=O)c1ccco1, C8H7FO3

19
O=C(CF)CC(=O)c1ccco1
O 2.545 -0.989 2.308
C 1.396 -1.008 1.939
C 0.527 -2.204 2.264
F -0.808 -1.929 2.028
C 0.774 0.111 1.141
C 0.421 -0.369 -0.253
O 0.734 -1.472 -0.655
C -0.302 0.564 -1.115
C -0.748 0.451 -2.398
C -1.385 1.685 -2.706
C -1.277 2.453 -1.589
O -0.623 1.792 -0.608
H 0.830 -3.034 1.628
H 0.653 -2.465 3.313
H -0.131 0.475 1.628
H 1.482 0.936 1.075
H -0.626 -0.415 -3.023
H -1.860 1.968 -3.628
H -1.604 3.448 -1.348

Frequencies (harmonic, cm-1): 24, 54, 88, 98, 116, 171, 182, 262, 327, 450, 491, 501, 523, 553, 608, 666, 761, 772, 813, 854, 898, 906, 918, 941, 1016, 1028, 1051, 1087, 1112, 1162, 1188, 1256, 1261, 1268, 1292, 1364, 1390, 1424, 1441, 1476, 1514, 1619, 1735, 1791, 3068, 3079, 3125, 3144, 3265, 3278, 3292
Zero-point energy: 363.1 kJ/mol
Entropy at 298.15 K (vibrations below 60 cm^-1 counted as 60): 440.2 J/(mol K)
Rotational constants (GHz): 2.147, 0.497, 0.482